Isomers (calculated, isolated molecules, 298.15 K):

C3H8OS (±0.2 kcal/mol):

{"isomer": "C[C@@H](S)CO", "relative_enthalpy_kcal_per_mol": 0.0}
{"isomer": "CS[C@@H](C)O", "relative_enthalpy_kcal_per_mol": 0.3}
{"isomer": "CCSCO", "relative_enthalpy_kcal_per_mol": 3.7}
{"isomer": "COCCS", "relative_enthalpy_kcal_per_mol": 12.7}
{"isomer": "COCSC", "relative_enthalpy_kcal_per_mol": 14.0}

C9H17NS2 (±0.2 kcal/mol):

{"isomer": "C1CSCC[C@@H]2CSCN[C@H]2C1", "relative_enthalpy_kcal_per_mol": 0.0}
{"isomer": "C1CSCC[C@@H]2CSCN[C@@H]2C1", "relative_enthalpy_kcal_per_mol": 1.4}

C13H13ClO3 (±0.3 kcal/mol):

{"isomer": "C=C(CO/C=C/C(=O)OC)c1ccc(Cl)cc1", "relative_enthalpy_kcal_per_mol": 0.0}
{"isomer": "C=C(CO/C=C\\C(=O)OC)c1ccc(Cl)cc1", "relative_enthalpy_kcal_per_mol": 2.7}

C12H13ClO (±0.2 kcal/mol):

{"isomer": "C=C(CO/C=C\\Cl)c1ccc(C)cc1", "relative_enthalpy_kcal_per_mol": 0.0}
{"isomer": "C=C(CO/C=C/Cl)c1ccc(C)cc1", "relative_enthalpy_kcal_per_mol": 0.5}

C10H17NS (±0.2 kcal/mol):

{"isomer": "C1CN[C@@H]2CC[C@H]3SCC[C@@]23C1", "relative_enthalpy_kcal_per_mol": 0.0}
{"isomer": "C1CN[C@@H]2CC[C@@H]3SCC[C@@]32C1", "relative_enthalpy_kcal_per_mol": 1.7}
{"isomer": "C1CN[C@@H]2CC[C@@H]3SCC[C@]32C1", "relative_enthalpy_kcal_per_mol": 8.5}
{"isomer": "C1CN[C@@H]2CC[C@H]3SCC[C@]23C1", "relative_enthalpy_kcal_per_mol": 32.3}

C9H12O3 (±0.2 kcal/mol):

{"isomer": "C=CC/C=C/C(=O)CCC(=O)O", "relative_enthalpy_kcal_per_mol": 0.0}
{"isomer": "C=CC/C=C\\C(=O)CCC(=O)O", "relative_enthalpy_kcal_per_mol": 2.2}

C7H14N2O2 (±0.5 kcal/mol):

{"isomer": "CC(=O)NCCCNC(C)=O", "relative_enthalpy_kcal_per_mol": 0.0}
{"isomer": "COC(=O)N1CC[C@@H](CN)C1", "relative_enthalpy_kcal_per_mol": 21.5}
{"isomer": "CN[C@@H]1CCNC[C@H]1C(=O)O", "relative_enthalpy_kcal_per_mol": 21.7}
{"isomer": "CC(=O)N[C@@H]1C[C@@H](CN)CO1", "relative_enthalpy_kcal_per_mol": 24.1}
{"isomer": "CC(=O)CC(=O)NCN(C)C", "relative_enthalpy_kcal_per_mol": 26.9}
{"isomer": "NN[C@H]1CC[C@H](C(=O)O)CC1", "relative_enthalpy_kcal_per_mol": 30.5}
{"isomer": "N[C@@H](C(=O)NCO)C1CCC1", "relative_enthalpy_kcal_per_mol": 34.7}
{"isomer": "COC(=O)C1NCCCCN1", "relative_enthalpy_kcal_per_mol": 36.5}
{"isomer": "CN(C)CN(C)/C=C/C(=O)O", "relative_enthalpy_kcal_per_mol": 37.6}
{"isomer": "COCNC(=O)NCC1CC1", "relative_enthalpy_kcal_per_mol": 43.8}
{"isomer": "C=C(C)[C@@H](NN(C)C)C(=O)O", "relative_enthalpy_kcal_per_mol": 57.2}
{"isomer": "COC(CC#N)(OC)N(C)C", "relative_enthalpy_kcal_per_mol": 58.8}

C5H4N2O (±0.4 kcal/mol):

{"isomer": "N#Cc1ccc(N)o1", "relative_enthalpy_kcal_per_mol": 0.0}
{"isomer": "C#Cc1c[nH]c(O)n1", "relative_enthalpy_kcal_per_mol": 17.5}
{"isomer": "Cc1cc(C#N)on1", "relative_enthalpy_kcal_per_mol": 21.0}
{"isomer": "N#CCc1ccon1", "relative_enthalpy_kcal_per_mol": 21.2}